**Computed acidities (gas phase, 298.15 K, ±2 kJ/mol)**

**OB(O)COC1CC2SCCCC2N1**

ion formed	atom	deprotonation enthalpy (kJ/mol)
[O-]B(O)COC1CC2SCCCC2N1	O	1520

**CC(=O)OOC(=O)COc1ccccc1**

ion formed	atom	deprotonation enthalpy (kJ/mol)
CC(=O)OOC(=O)[CH-]Oc1ccccc1	C	1480

**CC(C)(C)C1CC([N+](=O)[O-])OC1=O**

ion formed	atom	deprotonation enthalpy (kJ/mol)
CC(C)(C)C1C[C-]([N+](=O)[O-])OC1=O	C	1472
CC(C)(C)[C-]1CC([N+](=O)[O-])OC1=O	C	1475

**CC(=O)NCCC(C=O)Cc1ccccc1**

ion formed	atom	deprotonation enthalpy (kJ/mol)
CC(=O)NCC[C-](C=O)Cc1ccccc1	C	1444
CC(=O)[N-]CCC(C=O)Cc1ccccc1	N	1472
[CH2-]C(=O)NCCC(C=O)Cc1ccccc1	C	1549

**CC(=O)CN=CC=CC=O**

ion formed	atom	deprotonation enthalpy (kJ/mol)
CC(=O)[CH-]N=CC=CC=O	C	1368
[CH2-]C(=O)CN=CC=CC=O	C	1485

**aminoacetylene, C#CN**

ion formed	atom	deprotonation enthalpy (kJ/mol)
C#C[NH-]	N	1513
[C-]#CN	C	1614